Geometry and vibrations of O=[N+]([O-])CC(CO)CO, C4H9NO4, calculated (isolated molecules, Å, at the energy minimum)

Harmonic vibrations (cm^-1): 25, 60, 110, 150, 187, 221, 252, 264, 378, 448, 475, 540, 637, 700, 763, 840, 931, 948, 962, 991, 1014, 1106, 1150, 1159, 1206, 1226, 1258, 1285, 1311, 1373, 1394, 1402, 1423, 1457, 1461, 1480, 1514, 1530, 1608, 3010, 3025, 3058, 3074, 3096, 3116, 3200, 3791, 3870
Zero-point energy: 386 kJ/mol
Entropy at 298.15 K (vibrations below 60 cm^-1 counted as 60): 408.0 J/(mol K)
Rotational constants (GHz): 2.602, 1.082, 0.926

18
O=[N+]([O-])CC(CO)CO
O -2.7876 -1.2346 -0.3320
N -2.0715 -0.8175 0.5663
O -2.4607 -0.1883 1.5395
C -0.6053 -1.0548 0.4322
C -0.0349 -0.0869 -0.5976
C 1.3991 -0.4970 -0.9359
O 2.2003 -0.7210 0.2053
C -0.1176 1.3568 -0.1332
O 0.7528 1.5128 0.9867
H -0.1713 -0.9052 1.4128
H -0.4909 -2.0833 0.1036
H -0.6274 -0.1722 -1.5121
H 1.3869 -1.4371 -1.4857
H 1.8395 0.2658 -1.5866
H 2.1567 0.0807 0.7363
H 0.1981 2.0105 -0.9502
H -1.1415 1.6170 0.1433
H 0.5753 2.3545 1.4073